Conformers (computed, isolated molecules, atoms numbered as in the SMILES, hydrogens last, from a machine-learned potential, ±0.1 kcal/mol):

OCC[C@H]1CCN[C@]2(Sc3nccnn3)CNCC[C@H]12

conformer: shape | relative energy (kcal/mol)
- 1: H21-O1-C2-C3 -60°; O1-C2-C3-C4 -178°; C2-C3-C4-C5 73°; N7-C8-S9-C10 -53°; C8-S9-C10-N11 -179°; hydrogen bond N7-H···N15 2.26 Å | 0.00
- 2: H21-O1-C2-C3 -64°; O1-C2-C3-C4 61°; C2-C3-C4-C5 55°; N7-C8-S9-C10 -57°; C8-S9-C10-N11 -175°; hydrogen bond N7-H···N15 2.17 Å | 0.81
- 3: H21-O1-C2-C3 58°; O1-C2-C3-C4 -62°; C2-C3-C4-C5 176°; N7-C8-S9-C10 -53°; C8-S9-C10-N11 -178°; hydrogen bond N7-H···N15 2.27 Å | 0.94
- 4: H21-O1-C2-C3 -60°; O1-C2-C3-C4 176°; C2-C3-C4-C5 56°; N7-C8-S9-C10 -57°; C8-S9-C10-N11 -175°; hydrogen bond N7-H···N15 2.18 Å | 1.02
- 5: H21-O1-C2-C3 58°; O1-C2-C3-C4 -62°; C2-C3-C4-C5 176°; N7-C8-S9-C10 -53°; C8-S9-C10-N11 3°; hydrogen bond N7-H···N11 2.30 Å | 2.31

OCC[C@H]1CCN[C@]2(Sc3nccnn3)CNCC[C@@H]12

- 1: H21-O1-C2-C3 64°; O1-C2-C3-C4 64°; C2-C3-C4-C5 81°; N7-C8-S9-C10 -53°; C8-S9-C10-N11 -179°; C3 on C4 axial; S9 on C8 axial; C16 on C8 equatorial; C19 on C20 equatorial; N7 on C8 equatorial; S9 on C8 axial; C4 on C20 equatorial; hydrogen bond N7-H···N15 2.16 Å | 0.00
- 2: H21-O1-C2-C3 59°; O1-C2-C3-C4 -180°; C2-C3-C4-C5 81°; N7-C8-S9-C10 -54°; C8-S9-C10-N11 -177°; C3 on C4 axial; S9 on C8 axial; C16 on C8 equatorial; C19 on C20 equatorial; N7 on C8 equatorial; S9 on C8 axial; C4 on C20 equatorial; hydrogen bond N7-H···N15 2.16 Å | 0.63
- 3: H21-O1-C2-C3 58°; O1-C2-C3-C4 -179°; C2-C3-C4-C5 81°; N7-C8-S9-C10 -55°; C8-S9-C10-N11 5°; C3 on C4 axial; S9 on C8 axial; C16 on C8 equatorial; C19 on C20 equatorial; N7 on C8 equatorial; S9 on C8 axial; C4 on C20 equatorial; hydrogen bond N7-H···N11 2.18 Å | 1.92
- 4: H21-O1-C2-C3 177°; O1-C2-C3-C4 98°; C2-C3-C4-C5 167°; N7-C8-S9-C10 -54°; C8-S9-C10-N11 -176°; C3 on C4 axial; S9 on C8 axial; C16 on C8 equatorial; C19 on C20 equatorial; N7 on C8 equatorial; S9 on C8 axial; C4 on C20 equatorial; hydrogen bond N7-H···N15 2.14 Å | 4.29
- 5: H21-O1-C2-C3 61°; O1-C2-C3-C4 173°; C2-C3-C4-C5 58°; N7-C8-S9-C10 -51°; C8-S9-C10-N11 -178°; hydrogen bond N7-H···N15 2.12 Å | 5.64

OCC[C@H]1CCN[C@@]2(Sc3nccnn3)CNCC[C@H]12

- 1: H21-O1-C2-C3 177°; O1-C2-C3-C4 171°; C2-C3-C4-C5 56°; N7-C8-S9-C10 53°; C8-S9-C10-N11 178°; C3 on C4 equatorial; S9 on C8 axial; C16 on C8 equatorial; C19 on C20 equatorial; N7 on C8 equatorial; S9 on C8 axial; C4 on C20 equatorial; hydrogen bond N7-H···N15 2.17 Å | 0.00
- 2: H21-O1-C2-C3 -61°; O1-C2-C3-C4 174°; C2-C3-C4-C5 56°; N7-C8-S9-C10 51°; C8-S9-C10-N11 -179°; C3 on C4 equatorial; S9 on C8 axial; C16 on C8 equatorial; C19 on C20 equatorial; N7 on C8 equatorial; S9 on C8 axial; C4 on C20 equatorial; hydrogen bond N7-H···N15 2.16 Å | 0.09
- 3: H21-O1-C2-C3 174°; O1-C2-C3-C4 -67°; C2-C3-C4-C5 140°; N7-C8-S9-C10 52°; C8-S9-C10-N11 -180°; C3 on C4 equatorial; S9 on C8 axial; C16 on C8 equatorial; C19 on C20 equatorial; N7 on C8 equatorial; S9 on C8 axial; C4 on C20 equatorial; hydrogen bond N7-H···N15 2.17 Å | 0.71
- 4: H21-O1-C2-C3 -73°; O1-C2-C3-C4 -70°; C2-C3-C4-C5 -61°; N7-C8-S9-C10 51°; C8-S9-C10-N11 -179°; C3 on C4 equatorial; S9 on C8 axial; C16 on C8 equatorial; C19 on C20 equatorial; N7 on C8 equatorial; S9 on C8 axial; C4 on C20 equatorial; hydrogen bond N7-H···N15 2.16 Å | 1.14
- 5: H21-O1-C2-C3 176°; O1-C2-C3-C4 170°; C2-C3-C4-C5 56°; N7-C8-S9-C10 52°; C8-S9-C10-N11 1°; C3 on C4 equatorial; S9 on C8 axial; C16 on C8 equatorial; C19 on C20 equatorial; N7 on C8 equatorial; S9 on C8 axial; C4 on C20 equatorial; hydrogen bond N7-H···N11 2.18 Å | 1.29

OCC[C@H]1CCN[C@@]2(Sc3nccnn3)CNCC[C@@H]12

- 1: H21-O1-C2-C3 84°; O1-C2-C3-C4 -55°; C2-C3-C4-C5 -179°; N7-C8-S9-C10 -179°; C8-S9-C10-N11 -141°; C3 on C4 equatorial; S9 on C8 axial; C16 on C8 equatorial; C19 on C20 axial; N7 on C8 axial; S9 on C8 equatorial; C4 on C20 equatorial; hydrogen bond O1-H···N15 2.13 Å | 0.00
- 2: H21-O1-C2-C3 -177°; O1-C2-C3-C4 -69°; C2-C3-C4-C5 78°; N7-C8-S9-C10 53°; C8-S9-C10-N11 -3°; C3 on C4 equatorial; S9 on C8 axial; C16 on C8 equatorial; C19 on C20 axial; N7 on C8 axial; S9 on C8 equatorial; C4 on C20 equatorial; hydrogen bond N7-H···N11 2.20 Å | 0.75
- 3: H21-O1-C2-C3 -168°; O1-C2-C3-C4 62°; C2-C3-C4-C5 142°; N7-C8-S9-C10 -162°; C8-S9-C10-N11 -40°; C3 on C4 equatorial; S9 on C8 axial; C16 on C8 equatorial; C19 on C20 axial; N7 on C8 axial; S9 on C8 equatorial; C4 on C20 equatorial | 3.07
- 4: H21-O1-C2-C3 -178°; O1-C2-C3-C4 -104°; C2-C3-C4-C5 -58°; N7-C8-S9-C10 53°; C8-S9-C10-N11 174°; C3 on C4 equatorial; S9 on C8 axial; C16 on C8 equatorial; C19 on C20 axial; N7 on C8 axial; S9 on C8 equatorial; C4 on C20 equatorial; hydrogen bond N7-H···N15 2.17 Å | 3.34
- 5: H21-O1-C2-C3 -180°; O1-C2-C3-C4 80°; C2-C3-C4-C5 -35°; N7-C8-S9-C10 -179°; C8-S9-C10-N11 180°; C3 on C4 equatorial; S9 on C8 axial; C16 on C8 equatorial; C19 on C20 axial; N7 on C8 axial; S9 on C8 equatorial; C4 on C20 equatorial | 4.89

OCC[C@H]1CCN[C@H]2CC[C@H]12

- 1: H12-O1-C2-C3 -178°; O1-C2-C3-C4 -61°; C2-C3-C4-C5 178°; C3 on C4 equatorial; C9 on C8 equatorial; C10 on C11 equatorial | 0.00
- 2: H12-O1-C2-C3 -62°; O1-C2-C3-C4 -59°; C2-C3-C4-C5 177°; C3 on C4 equatorial; C9 on C8 equatorial; C10 on C11 equatorial | 0.20
- 3: H12-O1-C2-C3 -61°; O1-C2-C3-C4 -177°; C2-C3-C4-C5 175°; C3 on C4 equatorial; C9 on C8 equatorial; C10 on C11 equatorial | 0.51
- 4: H12-O1-C2-C3 177°; O1-C2-C3-C4 58°; C2-C3-C4-C5 63°; C3 on C4 equatorial; C9 on C8 equatorial; C10 on C11 equatorial | 0.57
- 5: H12-O1-C2-C3 -63°; O1-C2-C3-C4 -60°; C2-C3-C4-C5 176°; C3 on C4 equatorial; C9 on C8 equatorial; C10 on C11 equatorial | 0.61

OCC[C@H]1CCN[C@@H]2CC[C@H]12

- 1: H12-O1-C2-C3 -179°; O1-C2-C3-C4 -62°; C2-C3-C4-C5 164°; C3 on C4 axial; C9 on C8 axial; C10 on C11 axial | 0.00
- 2: H12-O1-C2-C3 67°; O1-C2-C3-C4 -65°; C2-C3-C4-C5 165°; C3 on C4 axial; C9 on C8 axial; C10 on C11 axial | 0.32
- 3: H12-O1-C2-C3 180°; O1-C2-C3-C4 177°; C2-C3-C4-C5 159°; C3 on C4 axial; C9 on C8 axial; C10 on C11 axial | 0.47
- 4: H12-O1-C2-C3 -61°; O1-C2-C3-C4 -177°; C2-C3-C4-C5 179° | 0.58
- 5: H12-O1-C2-C3 -179°; O1-C2-C3-C4 65°; C2-C3-C4-C5 150°; C3 on C4 axial; C9 on C8 axial; C10 on C11 axial | 0.87